## Tautomeric equilibria (calculated, isolated molecules, 298.15 K, machine-learned potential, ±1.5 kJ/mol)

tautomer A,tautomer B,ΔH (A to B) (kJ/mol),ΔG (A to B) (kJ/mol)
CC(=O)c1cc(=N)[nH]o1,CC(=O)c1cc(N)no1,-87.9,-88.5
C=C(O)c1cc(=N)[nH]o1,CC(=O)c1cc(N)no1,-126.2,-129.1
C=C(O)c1cc(N)no1,CC(=O)c1cc(N)no1,-44.8,-47.2
C[Si](C)(C)CC(O)=S,C[Si](C)(C)CC(=O)S,-16.4,-18.6
C[Si](C)(C)C=C(O)S,C[Si](C)(C)CC(=O)S,-78.6,-77.3
CCNC(O)C(=N)Br,CCNC(=O)C(N)Br,-99.7,-100.9
CCNC(O)=C(N)Br,CCNC(=O)C(N)Br,-100.7,-102.3
CCN=C(O)C(N)Br,CCNC(=O)C(N)Br,-65.6,-66.1
C#CC=C(S)C(=O)OC,C#CCC(=S)C(=O)OC,41.3,40.2
O=NCC1CCCCC1,ON=CC1CCCCC1,-64.0,-63.3
C=C(O)NCC(F)F,CC(=O)NCC(F)F,-104.9,-109.0
CC(O)=NCC(F)F,CC(=O)NCC(F)F,-53.5,-55.7
C=CCC=C(O)Cl,C=CCCC(=O)Cl,-80.2,-77.2
C=CCOC(O)=NCO,C=CCOC(=O)NCO,-82.1,-83.4